Calculated positions (Å) and forces (eV/Å, ±0.009), distorted molecules. Atoms in the order of the SMILES, hydrogens last

COCc1cc(C(C)(C)C)[nH]n1

Energy above the relaxed shape: 0.568 eV

28
positions, forces
C -0.675 -1.741 -3.550 1.210 -0.472 -0.600
O -0.140 -0.455 -3.750 -1.386 -0.241 -0.659
C 1.037 -0.285 -3.051 0.739 2.550 -1.756
C 0.862 -0.284 -1.629 -0.315 0.930 3.379
C 0.108 0.595 -0.766 -0.171 0.312 -1.613
C 0.330 0.154 0.509 -1.236 0.755 0.155
C -0.259 0.631 1.793 0.752 0.480 0.603
C 0.885 1.032 2.732 -1.452 3.386 -0.802
C -1.166 1.829 1.546 -1.231 -0.208 1.026
C -1.025 -0.459 2.473 -1.104 -0.665 0.728
N 1.141 -0.897 0.430 0.961 -0.397 -1.898
N 1.516 -1.133 -0.875 0.429 -1.584 0.934
H -1.566 -1.837 -4.116 -0.744 0.075 -0.643
H -0.908 -1.926 -2.530 -0.152 -0.113 1.067
H 0.049 -2.517 -3.882 -0.340 0.335 0.139
H 1.767 -0.979 -3.382 0.838 -0.962 0.010
H 1.402 0.728 -3.391 -0.242 -0.872 0.412
H -0.494 1.441 -1.109 0.235 -0.497 0.391
H 1.447 1.862 2.262 -0.143 -0.310 0.250
H 0.495 1.418 3.676 -0.123 -0.047 -0.040
H 1.557 0.305 2.953 1.814 -2.452 0.458
H -1.571 2.209 2.520 0.260 -0.515 -0.667
H -0.625 2.659 1.147 0.313 0.434 -0.645
H -2.043 1.555 0.914 0.751 0.287 0.312
H -1.850 -0.775 1.829 -0.049 -0.108 0.194
H -0.415 -1.338 2.692 0.048 0.044 -0.093
H -1.442 -0.117 3.452 0.267 -0.135 -0.787
H 1.517 -1.484 1.144 0.074 -0.011 0.143

COCOC(=S)Cc1ccc(Cl)cc1

Energy above the relaxed shape: 7.619 eV

25
positions, forces
C 1.341 -2.874 -0.832 -7.814 1.663 3.369
O 0.641 -2.713 -2.043 1.359 -0.729 -0.855
C -0.565 -1.994 -2.135 3.340 -0.521 12.086
O -0.262 -0.710 -1.723 -1.649 2.583 -0.571
C -1.311 0.185 -1.480 0.776 -1.125 -2.732
S -2.934 -0.144 -1.796 2.043 0.317 0.847
C -0.676 1.563 -1.319 -9.904 -1.641 8.582
C -0.277 1.650 0.183 -1.837 0.155 -0.032
C 0.960 1.483 0.486 13.197 -3.553 -1.500
C 1.804 1.136 1.651 -12.155 3.669 1.755
C 0.637 1.503 2.826 5.389 -2.457 -0.825
Cl 1.235 1.303 4.451 -0.207 0.233 0.057
C -0.704 1.645 2.614 2.463 0.035 1.458
C -1.019 1.724 1.337 -6.773 0.388 -5.400
H 0.572 -3.354 0.014 1.358 0.863 -1.998
H 1.587 -2.009 -0.286 0.094 2.006 -0.087
H 2.123 -3.428 -0.647 4.209 -3.612 -1.361
H -1.333 -2.356 -1.348 1.062 0.143 -0.671
H -0.933 -2.337 -2.902 -3.610 -1.428 -9.101
H -1.632 2.174 -1.254 1.497 0.121 -1.299
H 0.054 1.776 -1.859 5.951 1.865 -5.028
H 1.724 1.256 -0.392 -1.702 0.832 0.860
H 2.743 1.160 2.014 3.114 -0.069 0.232
H -1.366 1.709 3.425 -0.857 0.098 0.721
H -2.094 1.757 0.966 0.654 0.164 1.499

N#C[C@@H](Cl)C[C@H]1CO1

Energy above the relaxed shape: 1.052 eV

14
positions, forces
N 0.681 1.913 -3.145 0.115 0.733 -0.502
C 0.598 1.077 -2.362 -0.462 -1.995 1.210
C 0.420 -0.066 -1.378 5.282 3.880 0.710
Cl 1.967 -1.046 -1.437 -0.499 0.114 -0.151
C 0.302 0.519 0.013 -3.076 -0.189 0.961
C 0.034 -0.572 1.098 -2.045 0.755 -2.835
C -1.088 -0.454 2.030 -0.452 1.705 -3.845
O -1.238 -1.296 0.681 1.545 1.690 3.150
H -0.301 -0.668 -1.665 -3.588 -2.792 -1.146
H 1.133 1.106 0.305 0.945 0.624 -0.122
H -0.623 1.203 -0.075 1.271 -0.889 0.506
H 0.882 -1.193 1.234 0.426 -0.731 0.558
H -1.670 0.542 1.976 0.861 -1.977 0.284
H -1.058 -1.011 2.907 -0.321 -0.931 1.224